Calculated positions (Å), relaxed positions (Å), forces (meV/Å, ±9) and work on the way back, half of force times distance (meV), a distorted molecule. Atoms in the order of the SMILES, hydrogens last

## CSNC(=S)NP(C)C

atom	x (Å)	y (Å)	z (Å)	x0 (Å)	y0 (Å)	z0 (Å)	Fx (meV/Å)	Fy (meV/Å)	Fz (meV/Å)	work (meV)
C1	0.120	1.773	2.873	0.120	1.773	2.873	11	-13	6	0
S2	1.569	1.427	1.857	1.569	1.427	1.857	-19	30	-59	0
N3	1.096	2.031	0.362	1.096	2.031	0.362	79	0	125	0
C4	0.273	1.389	-0.537	0.273	1.389	-0.537	53	-338	212	0
S5	-0.299	2.199	-1.865	-0.299	2.199	-1.865	-19	17	-38	0
N6	-0.002	0.100	-0.267	-0.002	0.100	-0.267	1939	-1714	3179	0
P7	-1.076	-0.862	-1.244	-1.076	-0.862	-1.244	110	-22	117	0
C8	-0.977	-2.343	-0.165	-0.977	-2.343	-0.165	-34	-1	-42	0
C9	0.070	-1.404	-2.565	0.070	-1.404	-2.565	-5	0	-18	0
H10	-0.759	1.285	2.459	-0.759	1.285	2.459	-7	-5	-12	0
H11	-0.041	2.844	2.954	-0.041	2.844	2.954	3	2	-6	0
H12	0.336	1.361	3.859	0.336	1.361	3.859	-2	-2	5	0
H13	1.262	3.000	0.144	1.262	3.000	0.144	13	21	5	0
H14	0.595	-0.386	0.676	0.495	-0.305	0.519	-2111	2036	-3479	461
H15	-1.507	-2.161	0.768	-1.507	-2.161	0.768	-9	6	1	0
H16	-1.471	-3.169	-0.675	-1.471	-3.169	-0.675	-10	-19	2	0
H17	0.052	-2.637	0.051	0.052	-2.637	0.051	15	11	-11	0
H18	0.311	-0.546	-3.190	0.311	-0.546	-3.190	-2	-17	10	0
H19	0.985	-1.836	-2.160	0.985	-1.836	-2.160	-1	12	4	0
H20	-0.439	-2.148	-3.180	-0.439	-2.148	-3.180	-3	-4	-6	0

Sum of the work: 461 meV. Energy above the relaxed shape: 575 meV